Computed positions (Å), relaxed molecules. Atoms in no particular order

27
C10H13FN2O
H 1.898 -0.453 0.176
H 1.046 0.991 3.243
H 0.516 -1.356 2.510
H -2.222 -2.455 2.371
C -0.600 1.279 -2.189
C -1.073 -0.235 1.952
H -0.024 -0.377 -4.608
C 0.137 0.766 0.054
C 0.613 0.419 -4.223
C -0.086 0.863 1.547
H -1.593 1.944 -0.407
H 0.332 1.340 -4.732
C -1.241 -2.489 2.834
C -0.761 1.385 -0.814
O -2.271 -0.086 1.837
H -1.304 1.771 -2.847
H 1.640 0.181 -4.492
F -1.423 -2.436 4.212
C 1.353 -0.061 -1.861
C 1.195 0.037 -0.482
H -0.722 -3.420 2.624
N 1.172 0.717 2.276
H 2.185 -0.626 -2.262
H -0.608 1.800 1.754
H 1.869 1.334 1.880
N -0.483 -1.389 2.380
C 0.460 0.553 -2.735

Bonds of each atom but hydrogen, with their lengths:
C5: C14 1.388, H16 1.082, C27 1.396
C6: C10 1.531, O15 1.213, N26 1.365
C8: C10 1.513, C14 1.394, C20 1.392
C9: H7 1.090, H12 1.089, H17 1.088, C27 1.502
C10: C6 1.531, C8 1.513, N22 1.461, H24 1.092
C13: H4 1.085, F18 1.391, H21 1.086, N26 1.411
C14: C5 1.388, C8 1.394, H11 1.082
O15: C6 1.213
F18: C13 1.391
C19: C20 1.391, H23 1.083, C27 1.392
C20: H1 1.080, C8 1.392, C19 1.391
N22: H2 1.013, C10 1.461, H25 1.012
N26: H3 1.008, C6 1.365, C13 1.411
C27: C5 1.396, C9 1.502, C19 1.392

Double bond: C6=O15
Aromatic bonds: C5:C14, C5:C27, C8:C14, C8:C20, C19:C20, C19:C27

C10 [C@H]: H24, N22, C6 anticlockwise seen from C8

SMILES: Cc1ccc([C@H](N)C(=O)NCF)cc1

Atoms in the order of the SMILES: C9, C27, C5, C14, C8, C10, N22, C6, O15, N26, C13, F18, C20, C19

19
C7H8N2OS
N 1.599 -1.062 -0.617
H -0.914 2.014 -2.250
H -1.201 3.688 -1.680
C -0.978 2.666 -1.382
C -1.975 -2.607 2.150
O 1.640 2.913 -1.640
C 0.712 0.957 -0.246
H -2.929 -2.663 2.611
C 0.679 -1.158 0.342
S 0.627 2.695 -0.576
H -1.720 2.305 -0.672
H 1.190 -2.673 1.749
H -0.682 0.303 1.346
C 0.087 0.089 0.626
N 1.599 0.236 -0.955
H 2.212 0.605 -1.665
H 0.522 -3.267 0.244
C -0.892 -2.560 1.625
C 0.424 -2.484 0.995

Bonds of each atom but hydrogen, with their lengths:
N1: C9 1.332, N15 1.341
C4: H2 1.087, H3 1.088, S10 1.796, H11 1.089
C5: H8 1.061, C18 1.204
O6: S10 1.485
C7: S10 1.771, C14 1.380, N15 1.345
C9: N1 1.332, C14 1.409, C19 1.500
S10: C4 1.796, O6 1.485, C7 1.771
C14: C7 1.380, C9 1.409, H13 1.075
N15: N1 1.341, C7 1.345, H16 1.008
C18: C5 1.204, C19 1.461
C19: C9 1.500, H12 1.091, H17 1.089, C18 1.461

Double bond: O6=S10
Triple bond: C5#C18
Aromatic bonds: N1:C9, N1:N15, C7:C14, C7:N15, C9:C14

SMILES: C#CCc1cc([S@](C)=O)[nH]n1

Atoms in the order of the SMILES: C5, C18, C19, C9, C14, C7, S10, C4, O6, N15, N1

28
C10H15ClN2
H 1.540 0.478 4.120
C -0.199 0.907 3.164
H 2.125 -1.877 -2.091
Cl 1.941 1.793 1.753
H 0.473 0.036 1.309
N 0.600 0.104 4.070
H -0.301 1.909 3.584
H 1.994 0.398 -1.163
H 0.732 2.388 -0.716
C 0.001 -2.096 -2.307
H 0.936 -3.643 -3.228
H -2.265 0.284 -1.471
H -1.618 1.370 0.940
H -0.964 2.486 -1.156
C -0.228 1.882 -0.622
H -2.143 -1.990 -2.394
C 1.083 -0.121 -1.433
H 0.682 -0.842 3.722
C -1.297 -0.185 -1.599
C 0.307 1.027 1.733
N 0.067 -3.414 -2.775
C -1.233 -1.469 -2.123
H -1.201 0.475 3.115
H -0.717 -3.686 -3.343
C -0.629 1.832 0.855
C 1.160 -1.405 -1.956
H -0.707 2.845 1.255
C -0.144 0.514 -1.243

Bonds of each atom but hydrogen, with their lengths:
C2: N6 1.451, H7 1.091, C20 1.523, H23 1.092
Cl4: C20 1.805
N6: H1 1.013, C2 1.451, H18 1.011
C10: N21 1.400, C22 1.396, C26 1.394
C15: H9 1.089, H14 1.092, C25 1.531, C28 1.505
C17: H8 1.083, C26 1.389, C28 1.395
C19: H12 1.083, C22 1.388, C28 1.395
C20: C2 1.523, Cl4 1.805, H5 1.091, C25 1.515
N21: C10 1.400, H11 1.006, H24 1.006
C22: C10 1.396, H16 1.083, C19 1.388
C25: H13 1.095, C15 1.531, C20 1.515, H27 1.092
C26: H3 1.083, C10 1.394, C17 1.389
C28: C15 1.505, C17 1.395, C19 1.395

Aromatic bonds: C10:C22, C10:C26, C17:C26, C17:C28, C19:C22, C19:C28

C20 [C@H]: H5, Cl4, C25 anticlockwise seen from C2

SMILES: NC[C@H](Cl)CCc1ccc(N)cc1

Atoms in the order of the SMILES: N6, C2, C20, Cl4, C25, C15, C28, C19, C22, C10, N21, C26, C17